Conformers of C#Cc1cccc(/C=C/OC)c1 (calculated, isolated molecules, atoms numbered as in the SMILES, hydrogens last, ±0.4 kJ/mol):

| conformer | shape | energy above the lowest (kJ/mol) |
| --- | --- | --- |
| 1 | C6-C7-C8-C9 21°; C8-C9-O10-C11 1° | 0.00 |
| 2 | C6-C7-C8-C9 -156°; C8-C9-O10-C11 -162° | 8.08 |
| 3 | C6-C7-C8-C9 -23°; C8-C9-O10-C11 161° | 8.53 |